Computed isomers (gas phase, 298.15 K)

**C6H8ClN3O2 (±2 kJ/mol)**

isomer: ΔH relative to the lowest isomer listed (kJ/mol)
COc1c(C)nc(NO)nc1Cl: 249.5
N#C[C@H](CCl)C(=O)NCC(N)=O: 0.0
Cc1nnc(O)c(OCN)c1Cl: 173.8

**C10H14O2 (±2 kJ/mol)**

C=CC(=O)/C=C/[C@H](O)C1CCC1: 40.5
CC#CC(=O)CC(=O)C(C)(C)C: 0.0

**C11H12S (±0.9 kJ/mol)**

c1ccc2c(c1)C[C@H]1CCS[C@H]21: 41.3
c1ccc2c(c1)C[C@H]1CCS[C@@H]21: 0.0